Calculated effects of one substituent (gas phase, 298.15 K, ±2 kJ/mol)

Bond dissociation enthalpy

substituent	molecule	product	bond dissociation enthalpy (kJ/mol)
dimethylamino	CN(C)CNC(=O)C(N)C#N	CN(C)CN[C]=O + N#C[CH]N	291
amino	N#CC(N)C(=O)NCN	N#C[CH]N + NCN[C]=O	292
fluoro	N#CC(N)C(=O)NCF	N#C[CH]N + O=[C]NCF	292
methylthio	CSCNC(=O)C(N)C#N	CSCN[C]=O + N#C[CH]N	293
methyl	CCNC(=O)C(N)C#N	CCN[C]=O + N#C[CH]N	293
H	CNC(=O)C(N)C#N	CN[C]=O + N#C[CH]N	293
cyclopropyl	N#CC(N)C(=O)NCC1CC1	N#C[CH]N + O=[C]NCC1CC1	293
cyclobutyl	N#CC(N)C(=O)NCC1CCC1	N#C[CH]N + O=[C]NCC1CCC1	294
tert-butyl	CC(C)(C)CNC(=O)C(N)C#N	CC(C)(C)CN[C]=O + N#C[CH]N	294
formyl	N#CC(N)C(=O)NCC=O	N#C[CH]N + O=[C]NCC=O	294
carboxy	N#CC(N)C(=O)NCC(=O)O	N#C[CH]N + O=[C]NCC(=O)O	294
phenyl	N#CC(N)C(=O)NCc1ccccc1	N#C[CH]N + O=[C]NCc1ccccc1	295
chloro	N#CC(N)C(=O)NCCl	N#C[CH]N + O=[C]NCCl	295
acetamido	CC(=O)NCNC(=O)C(N)C#N	CC(=O)NCN[C]=O + N#C[CH]N	295
bromo	N#CC(N)C(=O)NCBr	N#C[CH]N + O=[C]NCBr	296
cyano	N#CCNC(=O)C(N)C#N	N#CCN[C]=O + N#C[CH]N	296
trifluoromethyl	N#CC(N)C(=O)NCC(F)(F)F	N#C[CH]N + O=[C]NCC(F)(F)F	296
hydroxy	N#CC(N)C(=O)NCO	N#C[CH]N + O=[C]NCO	296
methylsulfonyl	CS(=O)(=O)CNC(=O)C(N)C#N	CS(=O)(=O)CN[C]=O + N#C[CH]N	298
nitro	N#CC(N)C(=O)NC[N+](=O)[O-]	N#C[CH]N + O=[C]NC[N+](=O)[O-]	300

substituent	molecule	product	bond dissociation enthalpy (kJ/mol)
dimethylamino	CC(C)c1cccc(N(C)C)c1	CC(C)c1cc[c]c(N(C)C)c1 + [H]	466
tert-butyl	CC(C)c1cccc(C(C)(C)C)c1	CC(C)c1cc[c]c(C(C)(C)C)c1 + [H]	467
isopropenyl	C=C(C)c1cccc(C(C)C)c1	C=C(C)c1[c]ccc(C(C)C)c1 + [H]	468
cyclopropyl	CC(C)c1cccc(C2CC2)c1	CC(C)c1cc[c]c(C2CC2)c1 + [H]	470
methyl	Cc1cccc(C(C)C)c1	Cc1[c]ccc(C(C)C)c1 + [H]	472
phenyl	CC(C)c1cccc(-c2ccccc2)c1	CC(C)c1cc[c]c(-c2ccccc2)c1 + [H]	472
methoxy	COc1cccc(C(C)C)c1	COc1[c]ccc(C(C)C)c1 + [H]	472
2-hydroxyethyl	CC(C)c1cccc(CCO)c1	CC(C)c1cc[c]c(CCO)c1 + [H]	472
H	isopropylbenzene (CC(C)c1ccccc1)	CC(C)c1cc[c]cc1 + [H]	472
mercapto	CC(C)c1cccc(S)c1	CC(C)c1cc[c]c(S)c1 + [H]	473
hydroxy	CC(C)c1cccc(O)c1	CC(C)c1cc[c]c(O)c1 + [H]	475
acetoxy	CC(=O)Oc1cccc(C(C)C)c1	CC(=O)Oc1[c]ccc(C(C)C)c1 + [H]	478
bromo	CC(C)c1cccc(Br)c1	CC(C)c1cc[c]c(Br)c1 + [H]	478
chloro	CC(C)c1cccc(Cl)c1	CC(C)c1cc[c]c(Cl)c1 + [H]	480
cyano	CC(C)c1cccc(C#N)c1	CC(C)c1cc[c]c(C#N)c1 + [H]	480

Proton affinity

substituent	molecule	product	proton affinity (kJ/mol)
cyano	CC(=O)N1CCC(C#N)CC1=O	CC(=O)N1CCC(C#N)CC1=[OH+]	879
trifluoromethyl	CC(=O)N1CCC(C(F)(F)F)CC1=O	CC(=O)N1CCC(C(F)(F)F)CC1=[OH+]	885
fluoro	CC(=O)N1CCC(F)CC1=O	CC(=O)N1CCC(F)CC1=[OH+]	892
bromo	CC(=O)N1CCC(Br)CC1=O	CC(=O)N1CCC(Br)CC1=[OH+]	894
methylthio	CSC1CCN(C(C)=O)C(=O)C1	CSC1CCN(C(C)=O)C(=[OH+])C1	900
vinyl	C=CC1CCN(C(C)=O)C(=O)C1	C=CC1CCN(C(C)=O)C(=[OH+])C1	906
methylsulfonyl	CC(=O)N1CCC(S(C)(=O)=O)CC1=O	CC(=O)N1CCC(S(C)(=O)=O)CC1=[OH+]	907
acetoxy	CC(=O)OC1CCN(C(C)=O)C(=O)C1	CC(=O)OC1CCN(C(C)=O)C(=[OH+])C1	908
methyl	CC(=O)N1CCC(C)CC1=O	CC(=O)N1CCC(C)CC1=[OH+]	909
ethyl	CCC1CCN(C(C)=O)C(=O)C1	CCC1CCN(C(C)=O)C(=[OH+])C1	912
methoxy	COC1CCN(C(C)=O)C(=O)C1	COC1CCN(C(C)=O)C(=[OH+])C1	913
benzyl	CC(=O)N1CCC(Cc2ccccc2)CC1=O	CC(=O)N1CCC(Cc2ccccc2)CC1=[OH+]	914
tert-butyl	CC(=O)N1CCC(C(C)(C)C)CC1=O	CC(=O)N1CCC(C(C)(C)C)CC1=[OH+]	916
methoxycarbonyl	COC(=O)C1CCN(C(C)=O)C(=O)C1	COC(=O)C1CCN(C(C)=O)C(=[OH+])C1	918
amino	CC(=O)N1CCC(N)CC1=O	CC(=O)N1CCC(N)CC1=[OH+]	918
acetyl	CC(=O)C1CCN(C(C)=O)C(=O)C1	CC(=O)C1CCN(C(C)=O)C(=[OH+])C1	919
carbamoyl	CC(=O)N1CCC(C(N)=O)CC1=O	CC(=O)N1CCC(C(N)=O)CC1=[OH+]	919
dimethylamino	CC(=O)N1CCC(N(C)C)CC1=O	CC(=O)N1CCC(N(C)C)CC1=[OH+]	919
aminomethyl	CC(=O)N1CCC(CN)CC1=O	CC(=O)N1CCC(CN)CC1=[OH+]	927
acetamido	CC(=O)NC1CCN(C(C)=O)C(=O)C1	CC(=O)NC1CCN(C(C)=O)C(=[OH+])C1	932